# Bonds broken and formed, computed (isolated molecules, 298.15 K, bond dissociation enthalpies in kJ/mol, machine-learned potential, ±2 kJ/mol)

O=C(O)CC=NC(=O)Cc1ccccc1 + OO → O=C(O)CC=NC(=O)CO + Oc1ccccc1; broken C-C in O=C(O)CC=NC(=O)Cc1ccccc1 414.0, O-O in OO 209.5; formed C-O in O=C(O)CC=NC(=O)CO 378.1, C-O in Oc1ccccc1 465.9; ΔH 623.5 - 844.0 = -220.5 kJ/mol

CSCC(=O)N=[N+]=[N-] + N → CSN + CC(=O)N=[N+]=[N-]; broken S-C in CSCC(=O)N=[N+]=[N-] 282.5, N-H in N 448.6; formed S-N in CSN 280.9, C-H in CC(=O)N=[N+]=[N-] 408.3; ΔH 731.1 - 689.2 = 41.9 kJ/mol